Reaction enthalpies from bond strengths (calculated, isolated molecules, 298.15 K, bond dissociation enthalpies in kJ/mol, ±1.8 kJ/mol)

CCCOO + CCl (chloromethane) → COO (methyl hydroperoxide) + CCCCl
Broken: O-C in CCCOO 294.1, C-Cl in CCl (chloromethane) 349.7
Formed: O-C in COO (methyl hydroperoxide) 284.6, C-Cl in CCCCl 356.2
ΔH = 643.8 - 640.8 = 3.0 kJ/mol